Enthalpies of isomers of C12H20N4O3S2, calculated (gas phase, 298.15 K, from a machine-learned potential, ±0.3 kcal/mol):

| isomer | enthalpy above the lowest of these (kcal/mol) |
| --- | --- |
| CC(C)[C@@H]1S[C@H](NS(=O)(=O)c2cnno2)[C@@H]2CCCN[C@H]21 | 0.0 |
| CC(C)[C@@H]1S[C@@H](NS(=O)(=O)c2cnno2)[C@@H]2CCCN[C@H]21 | 0.3 |
| CC(C)[C@@H]1S[C@@H](NS(=O)(=O)c2cnno2)[C@H]2CCCN[C@H]21 | 0.6 |
| CC(C)[C@@H]1S[C@@H](NS(=O)(=O)c2cnno2)[C@H]2CCCN[C@@H]21 | 1.7 |